Computed electron affinities of radicals (isolated molecules, 298.15 K, machine-learned potential, ±0.02 eV)

radical,anion,electron affinity (eV)
O=C([C]1CC1)c1ccc(F)cc1,O=C(c1ccc(F)cc1)[C-]1CC1,2.072
O=C([C]1CC1)c1ccc(Cl)cc1,O=C(c1ccc(Cl)cc1)[C-]1CC1,2.147
O=C([C]1CC1)c1ccc(C(F)(F)F)cc1,O=C(c1ccc(C(F)(F)F)cc1)[C-]1CC1,2.286
O=C([SiH3])[C]1CC1,O=C([SiH3])[C-]1CC1,2.370